Computed proton affinities (gas phase, 298.15 K, ±2 kJ/mol)

**CSCCCCCC(=O)O**

| ion formed | atom | proton affinity (kJ/mol) |
| --- | --- | --- |
| CSCCCCCC(O)=[OH+] | O | 867.8 |
| C[SH+]CCCCCC(=O)O | S | 865.9 |

**C=CC(N)OC=COC(C)=O**

| ion formed | atom | proton affinity (kJ/mol) |
| --- | --- | --- |
| C=CC([NH3+])OC=COC(C)=O | N | 937.9 |
| C=CC(N)OC=C[OH+]C(C)=O | O | 780.7 |